**Vibrations (computed, isolated molecules, harmonic)**

CC(=O)c1cc(S)cc(C(=O)O)c1, C9H8O3S:

Harmonic vibrations (cm^-1): 46, 52, 105, 132, 140, 156, 170, 178, 205, 294, 337, 366, 405, 433, 480, 496, 552, 595, 604, 630, 662, 692, 783, 831, 878, 914, 932, 944, 948, 984, 1014, 1048, 1117, 1134, 1156, 1207, 1285, 1295, 1342, 1388, 1401, 1465, 1476, 1478, 1487, 1627, 1642, 1749, 1801, 2719, 3049, 3120, 3169, 3198, 3208, 3221, 3778
Zero-point energy: 4.124 eV
Entropy at 298.15 K (vibrations below 60 cm^-1 counted as 60): 470.8 J/(mol K)
Rotational constants (GHz): 0.703, 0.590, 0.322

CC(C)(C)c1cc(C#N)cc(C(=O)O)c1, C12H13NO2:

Harmonic vibrations (cm^-1): 38, 51, 87, 112, 132, 151, 179, 234, 257, 274, 310, 317, 320, 336, 381, 385, 400, 419, 481, 504, 514, 541, 607, 614, 635, 664, 708, 786, 801, 911, 923, 931, 937, 948, 958, 962, 969, 1015, 1051, 1056, 1134, 1154, 1188, 1239, 1247, 1248, 1298, 1320, 1343, 1398, 1404, 1405, 1434, 1465, 1477, 1489, 1491, 1497, 1513, 1515, 1528, 1643, 1646, 1803, 2282, 3031, 3032, 3036, 3108, 3109, 3110, 3115, 3117, 3119, 3204, 3220, 3231, 3779
Zero-point energy: 6.154 eV
Entropy at 298.15 K (vibrations below 60 cm^-1 counted as 60): 497.6 J/(mol K)
Rotational constants (GHz): 0.657, 0.489, 0.299

CC(C)(C)c1cc(C=O)cc([N+](=O)[O-])c1, C11H13NO3:

Harmonic vibrations (cm^-1): 38, 46, 86, 114, 134, 153, 194, 228, 240, 268, 277, 318, 325, 335, 340, 376, 388, 426, 482, 488, 538, 564, 594, 701, 702, 761, 762, 830, 915, 931, 937, 950, 959, 963, 966, 967, 1015, 1023, 1052, 1055, 1121, 1144, 1229, 1245, 1248, 1286, 1319, 1352, 1387, 1404, 1405, 1412, 1434, 1468, 1488, 1489, 1491, 1499, 1513, 1515, 1528, 1595, 1631, 1666, 1760, 2944, 3032, 3032, 3036, 3110, 3110, 3112, 3116, 3116, 3118, 3216, 3218, 3225
Zero-point energy: 6.103 eV
Entropy at 298.15 K (vibrations below 60 cm^-1 counted as 60): 496.9 J/(mol K)
Rotational constants (GHz): 0.651, 0.502, 0.302

CC(C)(C)c1cc(Cl)cc(C=O)c1, C11H13ClO:

Harmonic vibrations (cm^-1): 38, 90, 110, 136, 168, 207, 226, 237, 268, 286, 323, 327, 335, 350, 388, 402, 464, 490, 521, 539, 608, 700, 706, 795, 873, 887, 917, 937, 948, 957, 964, 964, 1014, 1020, 1051, 1055, 1136, 1145, 1225, 1243, 1247, 1286, 1316, 1342, 1402, 1404, 1412, 1433, 1459, 1480, 1489, 1490, 1496, 1512, 1514, 1527, 1625, 1642, 1758, 2936, 3031, 3032, 3036, 3108, 3109, 3113, 3115, 3116, 3118, 3196, 3202, 3221
Zero-point energy: 5.779 eV
Entropy at 298.15 K (vibrations below 60 cm^-1 counted as 60): 468.9 J/(mol K)
Rotational constants (GHz): 0.709, 0.576, 0.342